**Enthalpies of isomers, calculated (gas phase, 298.15 K, from a machine-learned potential, ±0.2 kcal/mol)**

C6H11NO3S

{"isomer": "CO[C@@H]1C[C@H]([N+](=O)[O-])[C@@H]1SC", "relative_enthalpy_kcal_per_mol": 1.9}
{"isomer": "CO[C@@H]1C[C@@H]([N+](=O)[O-])[C@@H]1SC", "relative_enthalpy_kcal_per_mol": 1.0}
{"isomer": "CO[C@@H]1C[C@@H]([N+](=O)[O-])[C@H]1SC", "relative_enthalpy_kcal_per_mol": 0.2}
{"isomer": "CO[C@@H]1C[C@H]([N+](=O)[O-])[C@H]1SC", "relative_enthalpy_kcal_per_mol": 0.0}

C12H13NO2

{"isomer": "C=C[C@@H]1C(=O)N[C@@H]1c1ccc(OC)cc1", "relative_enthalpy_kcal_per_mol": 0.3}
{"isomer": "C=C[C@@H]1C(=O)N[C@H]1c1ccc(OC)cc1", "relative_enthalpy_kcal_per_mol": 0.0}

C6H11NO3

{"isomer": "CC[C@@H](N[C@H]1CO1)C(=O)O", "relative_enthalpy_kcal_per_mol": 0.1}
{"isomer": "CC[C@@H](N[C@@H]1CO1)C(=O)O", "relative_enthalpy_kcal_per_mol": 0.0}